## Calculated tautomeric equilibria (gas phase, 298.15 K, ±0.03 eV)

| tautomer A | tautomer B | ΔH (A to B) (eV) | ΔG (A to B) (eV) | B at equilibrium (%) |
| --- | --- | --- | --- | --- |
| COC1CCCC1CN=O | COC1CCCC1C=NO | -0.673 | -0.637 | >99 |
| COC1CCCCCNC1=C(O)N=C1CC=CS1 | COC1CCCCCNC1C(=O)Nc1cccs1 | -1.361 | -1.323 | >99 |
| COC1CCCCCNC1C(O)=Nc1cccs1 | COC1CCCCCNC1C(=O)Nc1cccs1 | -0.705 | -0.668 | >99 |
| COC1CCCCCNC1C(=O)N=C1CC=CS1 | COC1CCCCCNC1C(=O)Nc1cccs1 | -0.866 | -0.841 | >99 |
| COC1CCCCCNC1=C(O)Nc1cccs1 | COC1CCCCCNC1C(=O)Nc1cccs1 | -1.075 | -1.052 | >99 |
| COC1CCCc2c(N=C(O)c3ncsn3)cncc21 | COC1CCCc2c(NC(=O)c3ncsn3)cncc21 | -0.510 | -0.509 | >99 |
| COC1CCNC(=C(N)O)C1 | COC1CCNC(C(N)=O)C1 | -1.051 | -1.040 | >99 |
| COC1CCNC(C(=N)O)C1 | COC1CCNC(C(N)=O)C1 | -0.554 | -0.569 | >99 |